# Computed bonds broken and formed (gas phase, 298.15 K, bond dissociation enthalpies in kJ/mol, from a machine-learned potential, ±1.9 kJ/mol)

C#CCCC=NC + Cl -> CN=CCl + C#CCC; broken C-C in C#CCCC=NC 381.6, Cl-H in Cl 431.1; formed C-Cl in CN=CCl 362.1, C-H in C#CCC 428.2; ΔH 812.7 - 790.3 = 22.4 kJ/mol